A distorted molecule: calculated positions (Å) and forces (meV/Å, ±9); atoms in the order of the SMILES, hydrogens last

# C[C@H]([SiH3])O[N+](=O)[O-]

Energy above the relaxed shape: 7893 meV

atom x y z Fx Fy Fz
C1 0.269 0.155 -1.297 9575 -2321 -17128
C2 0.235 -0.253 -0.187 -5811 -9823 25153
Si3 -1.815 -0.856 0.251 2118 3299 -1428
O4 0.325 0.774 1.134 -1027 -2347 -6106
N5 1.719 1.168 1.122 -8569 4789 7583
O6 1.585 2.037 1.991 3146 2814 -707
O7 2.495 0.381 1.027 7253 -5400 -3066
H8 -0.185 0.899 -1.637 -4351 5908 -2809
H9 0.181 -0.948 -2.032 23 3396 1640
H10 1.427 0.342 -1.381 -1160 495 -1436
H11 0.812 -1.130 0.443 -885 1992 -2895
H12 -1.953 -2.037 -0.490 -461 -1211 -1057
H13 -2.000 -1.141 1.592 -366 -308 1957
H14 -2.639 0.391 -0.219 516 -1283 298